**Electron affinities of radicals (calculated, isolated molecules, 298.15 K, from a machine-learned potential, ±2 kJ/mol)**

| radical | anion | electron affinity (kJ/mol) |
| --- | --- | --- |
| [S]C1CCCC1C1CC1 | [S-]C1CCCC1C1CC1 | 207.0 |